**Reaction enthalpies from bond strengths (calculated, isolated molecules, 298.15 K, bond dissociation enthalpies in kJ/mol, from a machine-learned potential, ±2 kJ/mol)**

CS(=O)Cc1ccc(C#N)cc1 + methane, C → CCS(C)=O + benzonitrile, N#Cc1ccccc1: ΔH 23.0 kJ/mol
  broken: C-C in CS(=O)Cc1ccc(C#N)cc1 436.1, C-H in methane, C 438.0
  formed: C-C in CCS(C)=O 377.7, C-H in benzonitrile, N#Cc1ccccc1 473.4